Computed electron affinities of radicals (isolated molecules, 298.15 K, ±3 kJ/mol):

| radical | anion | electron affinity (kJ/mol) |
| --- | --- | --- |
| C1CCC2[N]SCC2C1 | C1CCC2[N-]SCC2C1 | 70.8 |
| C=C(C)CC([NH])=S | C=C(C)CC([NH-])=S | 272.4 |
| [CH2]S(=O)(=O)c1ccc([N+](=O)[O-])s1 | [CH2-]S(=O)(=O)c1ccc([N+](=O)[O-])s1 | 293.9 |
| O=S(=O)([CH]c1ccccc1)NCC1CC1 | O=S(=O)([CH-]c1ccccc1)NCC1CC1 | 218.8 |
| O=S(=O)(Cc1ccccc1)[N]CC1CC1 | O=S(=O)(Cc1ccccc1)[N-]CC1CC1 | 295.3 |
| COC(=O)C1=Nc2ccc(Br)cc2[N]1 | COC(=O)c1nc2ccc(Br)cc2[n-]1 | 364.7 |
| [CH2]S(=O)(=O)CNC(=O)c1cccc(O)c1 | [CH2-]S(=O)(=O)CNC(=O)c1cccc(O)c1 | 255.1 |
| CS(=O)(=O)[CH]NC(=O)c1cccc(O)c1 | CS(=O)(=O)[CH-]NC(=O)c1cccc(O)c1 | 198.0 |
| CS(=O)(=O)C[N]C(=O)c1cccc(O)c1 | CS(=O)(=O)C[N-]C(=O)c1cccc(O)c1 | 365.7 |
| CS(=O)(=O)CNC(=O)c1cccc([O])c1 | CS(=O)(=O)CNC(=O)c1cccc([O-])c1 | 279.6 |